Computed positions (Å) and forces (eV/Å, ±0.009), one bond to hydrogen stretched or pressed. Atoms in the order of the SMILES, hydrogens last

| molecule | bond | relaxed length (Å) | length (Å) | force on H, away from its neighbour (eV/Å) | energy above the relaxed shape (eV) |
| --- | --- | --- | --- | --- | --- |
| C=CO[C@@H](/C=C\[N+](=O)[O-])C(C)C | C10–H19 | 1.092 | 1.419 | -4.392 | 0.976 |
| C=C[C@@H](CC#N)O/C=C\CCl | C9–H19 | 1.079 | 0.993 | 3.876 | 0.152 |
| C=C[C@@H](OC(=O)C[S@](C)=O)C(F)F | C9–H20 | 1.087 | 1.413 | -4.610 | 1.010 |
| C=C[C@@H](OC(=O)CC#CC)c1ccc(N)cc1 | C3–H21 | 1.090 | 1.003 | 3.676 | 0.147 |
| C=CC/C=C/N | C3–H11 | 1.094 | 0.963 | 6.244 | 0.359 |
| O=C(O)C/C=N\C(=O)CO | C9–H16 | 1.094 | 1.204 | -2.534 | 0.154 |

## C=CO[C@@H](/C=C\[N+](=O)[O-])C(C)C

25
positions, forces
C 2.560 0.266 -1.549 -0.015 0.006 -0.011
C 2.548 0.015 -0.239 0.035 0.008 -0.038
O 1.476 -0.083 0.586 -0.072 -0.002 0.113
C 0.197 0.124 -0.007 -0.316 0.031 -0.227
C -0.147 -1.086 -0.830 0.004 -0.020 0.008
C -1.008 -1.230 -1.835 0.001 0.058 -0.004
N -1.795 -0.147 -2.394 0.049 0.012 0.046
O -1.756 0.956 -1.862 0.013 -0.004 -0.103
O -2.456 -0.423 -3.386 -0.040 -0.012 -0.028
C -0.803 0.348 1.131 -3.107 0.344 -1.353
C -0.851 -0.833 2.093 -0.321 0.052 -0.148
C -0.474 1.643 1.862 -0.327 -0.013 -0.153
H 1.671 0.428 -2.139 0.012 -0.003 0.007
H 3.514 0.315 -2.047 0.002 0.000 0.005
H 3.460 -0.147 0.318 -0.004 0.001 0.004
H 0.227 1.018 -0.628 -0.003 0.004 0.001
H 0.382 -1.988 -0.544 0.001 -0.007 0.000
H -1.187 -2.155 -2.355 -0.003 -0.019 -0.004
H -2.068 0.489 0.503 3.924 -0.442 1.923
H 0.118 -0.982 2.565 0.064 0.045 -0.017
H -1.585 -0.645 2.876 0.023 -0.003 -0.014
H -1.135 -1.758 1.589 0.015 0.019 0.010
H 0.504 1.578 2.335 0.040 -0.065 -0.007
H -1.216 1.839 2.636 0.021 -0.004 -0.010
H -0.468 2.489 1.176 0.006 0.011 0.003

## C=C[C@@H](CC#N)O/C=C\CCl

21
positions, forces
C 0.230 -1.599 1.382 -0.025 0.009 -0.004
C -0.973 -1.128 1.060 0.021 0.001 -0.006
C -1.203 0.043 0.149 0.023 0.007 -0.013
C -1.749 1.256 0.904 0.030 0.023 0.008
C -3.034 0.960 1.531 0.017 0.001 -0.012
N -4.053 0.696 2.006 -0.040 -0.009 0.021
O -0.007 0.506 -0.460 -0.024 -0.023 0.005
C 0.457 -0.280 -1.470 0.004 0.067 0.081
C 1.708 -0.178 -1.918 -1.081 2.201 2.809
C 2.704 0.744 -1.320 -0.022 0.064 0.024
Cl 3.828 -0.153 -0.227 0.003 -0.006 0.001
H 1.138 -1.169 0.987 0.011 0.004 -0.004
H 0.324 -2.438 2.055 0.002 -0.005 0.005
H -1.870 -1.577 1.469 -0.014 -0.005 0.007
H -1.919 -0.235 -0.632 0.000 -0.003 0.005
H -1.033 1.549 1.672 -0.011 -0.008 -0.019
H -1.872 2.088 0.212 -0.001 -0.004 0.002
H -0.257 -0.978 -1.890 0.000 -0.004 -0.010
H 1.986 -0.771 -2.665 1.100 -2.299 -2.920
H 2.233 1.504 -0.708 0.013 0.003 0.004
H 3.336 1.210 -2.070 -0.008 -0.015 0.017

## C=C[C@@H](OC(=O)C[S@](C)=O)C(F)F

23
positions, forces
C 2.868 -1.719 -0.664 0.008 0.037 -0.034
C 2.479 -0.622 -1.306 0.017 -0.035 0.012
C 1.264 0.175 -0.960 0.029 0.013 -0.021
O 0.646 -0.301 0.236 -0.051 -0.015 0.014
C -0.621 -0.732 0.137 0.064 0.035 0.110
O -1.207 -0.938 -0.893 0.031 -0.050 -0.092
C -1.232 -0.838 1.502 -0.021 -0.067 -0.025
S -2.105 0.744 1.833 -0.042 -0.013 -0.429
C -3.516 0.448 0.767 1.301 -0.802 -3.532
O -1.305 1.810 1.185 0.007 -0.005 0.104
C 1.576 1.641 -0.696 -0.013 -0.019 -0.010
F 2.029 2.194 -1.852 0.004 0.009 -0.008
F 2.562 1.759 0.222 0.013 0.004 0.012
H 2.318 -2.103 0.181 -0.008 -0.008 0.017
H 3.755 -2.251 -0.974 -0.015 0.003 0.004
H 3.045 -0.241 -2.146 0.000 0.000 -0.002
H 0.540 0.139 -1.774 -0.007 0.001 -0.003
H -0.472 -0.933 2.270 0.021 -0.002 0.018
H -1.956 -1.648 1.554 0.009 0.027 0.003
H -3.072 0.148 -0.540 -1.445 0.994 4.263
H -4.109 -0.367 1.179 0.046 -0.096 -0.182
H -4.090 1.372 0.782 0.062 -0.019 -0.228
H 0.704 2.187 -0.344 -0.009 0.008 0.006

## C=C[C@@H](OC(=O)CC#CC)c1ccc(N)cc1

32
positions, forces
C -0.331 -3.169 -2.276 0.000 0.011 0.017
C -0.491 -2.983 -0.969 -0.040 0.012 -0.050
C -0.041 -1.785 -0.191 -2.368 0.967 -2.345
O 0.607 -0.878 -1.111 0.022 0.083 -0.105
C 1.509 -0.041 -0.568 0.003 -0.032 0.054
O 1.849 -0.058 0.584 -0.024 -0.015 -0.046
C 2.006 0.913 -1.635 0.000 -0.026 -0.009
C 3.067 1.798 -1.176 -0.015 -0.003 -0.004
C 3.942 2.533 -0.797 0.027 0.021 0.012
C 5.001 3.417 -0.320 -0.021 -0.018 -0.001
C -1.178 -1.086 0.508 -0.108 0.029 -0.054
C -2.371 -0.814 -0.164 0.031 -0.005 0.025
C -3.403 -0.136 0.464 -0.031 0.004 -0.026
C -3.269 0.286 1.790 -0.002 0.011 0.000
N -4.330 0.914 2.442 0.015 0.011 0.031
C -2.079 0.012 2.466 -0.038 0.012 0.019
C -1.048 -0.661 1.827 0.075 -0.029 -0.008
H -0.695 -4.068 -2.750 0.007 -0.009 -0.010
H 0.164 -2.433 -2.892 -0.008 -0.004 0.005
H -0.997 -3.730 -0.370 -0.003 -0.019 0.007
H 0.637 -2.061 0.495 2.487 -1.008 2.512
H 2.334 0.316 -2.488 -0.007 0.009 0.011
H 1.142 1.484 -1.978 0.002 0.006 -0.004
H 5.178 3.258 0.741 0.001 -0.001 -0.003
H 5.930 3.229 -0.854 0.007 0.002 -0.002
H 4.728 4.460 -0.467 0.002 0.007 -0.002
H -2.489 -1.138 -1.190 -0.007 -0.003 -0.009
H -4.324 0.065 -0.069 0.022 -0.007 0.017
H -4.055 1.501 3.213 -0.009 -0.020 -0.019
H -4.972 1.388 1.830 0.001 0.005 -0.003
H -1.962 0.332 3.493 0.001 -0.002 -0.005
H -0.119 -0.844 2.352 -0.021 0.010 -0.006

## C=CC/C=C/N

15
positions, forces
C -2.376 1.515 0.629 0.012 -0.020 -0.016
C -1.636 0.645 -0.058 -0.046 0.042 0.128
C -0.190 0.849 -0.404 -0.625 0.201 5.863
C 0.690 -0.198 0.214 -0.012 -0.002 0.132
C 1.395 -1.079 -0.500 -0.019 0.034 -0.031
N 2.131 -2.150 0.016 0.009 -0.014 -0.007
H -1.960 2.454 0.969 0.004 -0.001 0.006
H -3.410 1.315 0.866 -0.022 -0.001 -0.005
H -2.074 -0.293 -0.379 -0.006 -0.011 -0.008
H 0.112 1.846 -0.076 -0.014 0.007 0.108
H -0.081 0.820 -1.360 0.703 -0.211 -6.201
H 0.707 -0.252 1.297 0.017 -0.019 0.018
H 1.375 -1.040 -1.583 0.002 -0.008 0.010
H 2.970 -2.355 -0.501 -0.002 0.000 -0.002
H 2.327 -2.071 1.000 -0.001 0.005 0.004

## O=C(O)C/C=N\C(=O)CO

17
positions, forces
O 1.522 3.417 -0.199 -0.008 -0.023 0.005
C 0.921 2.423 0.098 0.017 0.030 -0.016
O 0.531 2.173 1.348 -0.016 -0.022 0.009
C 0.559 1.346 -0.932 0.004 0.008 -0.010
C 1.360 0.105 -0.668 -0.005 -0.010 0.003
N 0.965 -0.954 -0.081 -0.003 0.021 -0.022
C -0.314 -1.048 0.448 0.075 -0.125 0.034
O -0.767 -0.267 1.270 -0.020 0.013 0.015
C -1.089 -2.268 0.032 1.001 -1.800 0.796
O -2.395 -2.243 0.524 0.151 -0.034 -0.081
H 0.061 1.318 1.407 0.008 0.019 0.005
H -0.510 1.146 -0.879 -0.006 -0.010 0.002
H 0.814 1.749 -1.908 0.000 -0.002 0.005
H 2.397 0.123 -0.992 -0.006 0.000 0.008
H -1.097 -2.318 -1.060 0.031 -0.109 0.062
H -0.477 -3.227 0.426 -1.243 2.044 -0.838
H -2.426 -1.561 1.204 0.018 -0.001 0.023